**Acidities, computed (isolated molecules, 298.15 K, ±2 kJ/mol)**

**C=CCNc1cccc(Cl)c1**

{"ion_formed": "C=CC[N-]c1cccc(Cl)c1", "atom": "N", "deprotonation_enthalpy_kj_per_mol": 1491.5}

**O=CCNc1cccc(S)c1**

{"ion_formed": "O=CCNc1cccc([S-])c1", "atom": "S", "deprotonation_enthalpy_kj_per_mol": 1416.5}
{"ion_formed": "O=C[CH-]Nc1cccc(S)c1", "atom": "C", "deprotonation_enthalpy_kj_per_mol": 1461.7}
{"ion_formed": "O=CC[N-]c1cccc(S)c1", "atom": "N", "deprotonation_enthalpy_kj_per_mol": 1476.6}

**COc1ccc(C(=O)O)nc1**

{"ion_formed": "COc1ccc(C(=O)[O-])nc1", "atom": "O", "deprotonation_enthalpy_kj_per_mol": 1449.1}

**COCC(N)CF**

{"ion_formed": "COCC([NH-])CF", "atom": "N", "deprotonation_enthalpy_kj_per_mol": 1629.0}